## Calculated geometry (gas phase, Å, at the energy minimum)

36
C15H12F3N3O3
C -1.802 -0.748 2.366
C -2.415 0.473 2.935
C 0.531 1.129 0.172
C -1.601 -1.059 0.974
H -0.154 1.115 1.000
H 2.943 2.724 1.607
C 1.710 1.860 0.285
O -0.924 -2.780 2.244
O 1.393 2.071 2.599
C 0.273 0.421 -0.996
F -3.653 0.679 2.462
H -0.593 -2.799 -0.927
H 3.088 1.154 -2.716
C -1.380 -1.809 3.086
N -0.759 -3.199 -0.015
N 1.951 2.647 1.427
F -2.497 0.415 4.266
C 0.504 -1.697 -3.163
C -1.075 -2.319 0.978
C -1.908 -0.236 -0.231
H -2.774 -0.621 -0.766
H 0.739 2.717 2.877
H -2.113 0.799 0.046
C 1.194 0.426 -2.056
H 3.552 2.447 -0.663
C 2.632 1.886 -0.759
H 1.478 1.179 -4.658
C 1.158 0.155 -4.528
F -1.717 1.588 2.634
H -0.076 -3.894 0.239
N 0.184 -2.801 -3.024
H -1.341 -2.020 4.137
H 1.017 -0.458 -5.405
C 2.364 1.168 -1.913
C 0.940 -0.331 -3.298
O -0.868 -0.282 -1.215

Structure: C=C(C#N)c1ccc(NO)cc1OCc1c(C(F)(F)F)coc1N

37
C12H17F3N2O2S
H -2.363 0.743 2.022
C 1.433 0.059 0.285
F -3.448 0.091 4.097
F -3.753 2.185 3.749
H -1.009 -1.066 0.264
C 1.387 -0.188 -1.236
H 1.755 0.717 -1.726
H -1.053 -2.325 -4.076
C 0.100 0.742 0.615
H 1.462 -0.906 0.803
C 2.461 -1.518 -3.148
S 1.249 -2.606 -3.924
H -1.839 0.359 -0.359
C 2.301 -1.335 -1.641
H -0.165 -0.221 2.524
H 3.414 -1.998 -3.366
H 3.286 -1.124 -1.216
N 3.535 1.436 1.014
H 0.547 1.391 2.624
H -0.275 -0.744 -4.082
H 2.466 -0.551 -3.656
C -0.297 -1.713 -3.584
H 0.127 1.762 0.226
C -0.197 0.786 2.103
C -2.912 1.297 4.317
C -1.554 1.371 2.403
C -0.146 -0.314 -1.562
H -0.483 -2.343 -1.655
C -0.860 -0.095 -0.223
N -0.652 -1.509 -2.203
O -1.668 1.402 3.843
C 2.608 0.818 0.703
H -0.402 0.509 -2.230
F -2.898 1.513 5.615
O -1.615 2.651 1.877
H -2.502 2.998 2.001
H 1.960 -2.273 -1.195

Structure: N#C[C@H]1[C@H](C[C@H](O)OC(F)(F)F)C[C@@H]2NCSCC[C@H]12

37
C12H17F3N2O2S
H 2.446 0.662 3.108
O -2.640 -2.173 -0.269
F -4.724 -2.620 -0.909
F -4.087 -2.979 1.117
C 1.031 0.948 -2.572
C 1.479 1.052 -0.108
N 1.494 1.020 -3.630
C -0.359 -0.454 0.563
H 3.668 2.041 1.059
C 0.454 0.827 -1.236
C -1.991 -2.202 -1.566
H 0.616 -1.309 -1.154
N 0.558 0.949 2.335
H 0.890 3.076 0.370
H -2.143 -0.090 -1.613
C 1.791 2.529 0.082
H 2.405 0.554 -0.410
O -0.995 -3.164 -1.591
H -0.531 -1.412 1.044
C 0.889 0.253 1.109
H 1.330 1.491 4.191
H -1.097 -0.790 -2.848
S 2.342 3.048 2.791
H -0.133 1.674 2.197
H -0.342 1.575 -1.150
C -3.692 -2.985 -0.140
H 2.099 2.921 -0.892
H 1.626 -0.501 1.390
F -3.404 -4.256 -0.485
C 1.650 1.405 3.153
C -0.145 -0.555 -0.943
H -2.765 -2.405 -2.309
H -1.237 0.169 0.760
C -1.373 -0.843 -1.793
H 3.390 3.761 0.849
H -1.401 -4.034 -1.590
C 2.901 2.819 1.091

Structure: N#C[C@H]1[C@H](C[C@@H](O)OC(F)(F)F)C[C@@H]2NCSCC[C@H]12

54
C20H33N
H 3.893 -3.577 1.393
H -0.031 -2.751 4.248
C 2.392 -0.540 1.261
C -0.571 0.653 -1.584
H 0.166 4.346 -3.199
C 1.684 2.262 -2.354
H -1.340 -0.696 3.913
C 0.409 -0.525 2.676
H -0.909 2.170 -3.054
H 3.615 -4.350 -0.263
H 0.242 -4.414 2.459
C -3.076 0.545 -1.161
H 4.409 0.457 0.976
H -0.278 4.812 -1.544
H -0.867 0.808 0.554
C 0.446 4.262 -2.136
H -1.685 2.802 -0.176
H 1.286 -3.683 -0.207
H 1.103 -0.600 3.519
H 1.414 4.740 -2.002
H 0.772 1.093 0.029
C 0.255 -0.991 0.165
C -0.699 2.139 -1.965
C -0.903 -1.201 3.051
C 0.010 -3.380 2.196
H 0.836 -1.395 -0.668
H -1.609 -3.172 3.605
C 1.084 -1.179 1.453
C 3.465 -0.008 1.111
H -2.020 3.807 -1.573
C -3.191 2.020 -1.521
H -3.435 2.105 -2.584
H -2.955 0.438 -0.080
H -1.623 -1.106 2.234
H -3.993 0.016 -1.427
H 2.007 -2.720 2.611
H -4.009 2.489 -0.972
H 0.185 0.204 -2.233
H -0.652 -1.593 0.234
N 0.540 2.878 -1.698
C 1.938 -3.435 0.625
C 1.311 -2.691 1.766
C 3.215 -3.811 0.583
H -0.676 -3.426 1.345
H -1.791 -1.131 -1.642
C -1.892 2.775 -1.249
C -1.888 -0.072 -1.887
H -2.072 -0.020 -2.965
C -0.669 -2.674 3.362
C -0.100 0.460 -0.141
H 0.266 0.538 2.484
H 2.554 2.901 -2.217
H 1.524 2.127 -3.436
H 1.914 1.294 -1.914

Structure: C#C[C@]1(CC[C@H]2CCCC[C@H]2N(C)C)CCCC[C@H]1C=C

54
C20H33N
C -1.391 1.146 -2.534
H -1.248 -2.221 4.139
C -0.769 -0.814 1.740
H 3.259 0.418 -1.062
H 3.537 1.325 0.420
C -1.847 -2.430 -1.470
H -1.062 0.269 -3.077
C -1.605 -1.736 0.841
H 1.423 3.755 -2.187
C 3.097 1.386 -0.576
H -1.300 -2.534 -2.407
C 3.767 2.484 -1.388
H 0.116 -1.366 2.083
H -0.231 -4.046 -0.109
H -2.448 1.375 -2.552
H 4.836 2.283 -1.466
H -2.439 0.168 2.662
H -2.361 -3.384 -1.278
C -0.318 0.459 1.014
H 1.007 -0.494 -0.383
H 0.710 -3.048 -1.225
H -0.259 1.275 1.738
H 0.947 4.696 1.523
H -3.251 -3.452 3.372
C -1.588 -0.445 2.980
H -3.813 -2.034 2.503
C -2.915 -2.566 2.832
C -2.090 -2.966 1.615
C -0.527 1.905 -1.861
N -0.925 -2.046 -0.421
C 0.954 1.683 -1.848
H -1.083 0.736 0.288
C 0.136 -3.028 -0.298
H 1.160 0.724 -2.338
H -2.490 -1.154 0.556
H 1.776 0.070 1.097
C 1.571 1.568 -0.424
H -2.598 -1.651 -1.600
C 3.138 2.589 -2.770
C 1.121 3.809 0.967
H 1.177 2.819 -3.653
C 1.317 2.795 0.341
H -2.695 -1.341 4.602
C -2.100 -1.659 3.744
H 3.656 3.436 -0.864
C 1.037 0.329 0.331
H -0.979 0.185 3.632
H 0.814 -2.755 0.510
H 3.337 1.668 -3.328
H -2.673 -3.614 0.957
H -1.225 -3.546 1.951
H -0.884 2.775 -1.319
C 1.633 2.792 -2.662
H 3.587 3.407 -3.335

Structure: C#C[C@]1(CC[C@H]2CCCC[C@@H]2N(C)C)CCCC[C@@H]1C=C

22
C7H10N4O
C 1.364 0.914 0.156
H -2.633 0.273 -0.128
H 2.807 0.142 -1.182
H 3.356 1.527 -0.220
C -0.113 -0.985 -2.066
H 3.240 -0.091 0.517
C 2.792 0.601 -0.194
H -1.668 -1.889 -1.016
O 0.859 2.013 -0.008
C -1.200 -1.332 1.479
N 0.932 -1.043 -2.558
N 0.649 -0.134 0.666
C -0.797 -0.031 0.900
H -2.160 -0.742 -2.247
H 1.077 -1.044 0.678
N -1.497 -2.372 1.884
C -1.583 0.194 -0.404
C -1.439 -0.913 -1.449
H -0.727 0.860 2.721
N -1.174 1.013 1.826
H -1.263 1.151 -0.811
H -0.820 1.888 1.455

Structure: CC(=O)N[C@](N)(C#N)CCC#N